Bond dissociation enthalpy by substituent, calculated (gas phase, 298.15 K, ±2 kJ/mol)

substituent      molecule                   product                            bond dissociation enthalpy (kJ/mol)
tert-butyl       CC(C)(C)CC(O)CC=[N+]=[N-]  CC(C)(C)C[C](O)CC=[N+]=[N-] + [H]  388
hydroxymethyl    [N-]=[N+]=CCC(O)CCO        [N-]=[N+]=CC[C](O)CCO + [H]        390
trifluoromethyl  [N-]=[N+]=CCC(O)CC(F)(F)F  [N-]=[N+]=CC[C](O)CC(F)(F)F + [H]  392
H                CC(O)CC=[N+]=[N-]          C[C](O)CC=[N+]=[N-] + [H]          393
carboxy          [N-]=[N+]=CCC(O)CC(=O)O    [N-]=[N+]=CC[C](O)CC(=O)O + [H]    394
ethyl            CCCC(O)CC=[N+]=[N-]        CCC[C](O)CC=[N+]=[N-] + [H]        394
fluoro           [N-]=[N+]=CCC(O)CF         [N-]=[N+]=CC[C](O)CF + [H]         397
hydroxy          [N-]=[N+]=CCC(O)CO         [N-]=[N+]=CC[C](O)CO + [H]         398

substituent     molecule                     product                              bond dissociation enthalpy (kJ/mol)
2-thienyl       NC(Cc1ccc(F)cc1)c1cccs1      N[CH]c1cccs1 + [CH2]c1ccc(F)cc1      248
4-aminophenyl   Nc1ccc(C(N)Cc2ccc(F)cc2)cc1  N[CH]c1ccc(N)cc1 + [CH2]c1ccc(F)cc1  257
cyano           N#CC(N)Cc1ccc(F)cc1          N#C[CH]N + [CH2]c1ccc(F)cc1          264
trimethylsilyl  C[Si](C)(C)C(N)Cc1ccc(F)cc1  C[Si](C)(C)[CH]N + [CH2]c1ccc(F)cc1  274
mercapto        NC(S)Cc1ccc(F)cc1            N[CH]S + [CH2]c1ccc(F)cc1            289
H               NCCc1ccc(F)cc1               [CH2]N + [CH2]c1ccc(F)cc1            297
hydroxymethyl   NC(CO)Cc1ccc(F)cc1           N[CH]CO + [CH2]c1ccc(F)cc1           305
hydroxy         NC(O)Cc1ccc(F)cc1            N[CH]O + [CH2]c1ccc(F)cc1            318

substituent      molecule             product                      bond dissociation enthalpy (kJ/mol)
dimethylamino    CN(C)c1ccccc1Br      CN(C)c1c[c]ccc1Br + [H]      471
tert-butyl       CC(C)(C)c1ccccc1Br   CC(C)(C)c1c[c]ccc1Br + [H]   473
methoxy          COc1ccccc1Br         COc1c[c]ccc1Br + [H]         473
isopropyl        CC(C)c1ccccc1Br      CC(C)c1c[c]ccc1Br + [H]      473
benzyl           Brc1ccccc1Cc1ccccc1  Brc1cc[c]cc1Cc1ccccc1 + [H]  473
acetamido        CC(=O)Nc1ccccc1Br    CC(=O)Nc1c[c]ccc1Br + [H]    473
methylthio       CSc1ccccc1Br         CSc1c[c]ccc1Br + [H]         474
hydroxy          Oc1ccccc1Br          Oc1c[c]ccc1Br + [H]          474
ethynyl          C#Cc1ccccc1Br        C#Cc1c[c]ccc1Br + [H]        475
formyl           O=Cc1ccccc1Br        O=Cc1c[c]ccc1Br + [H]        475
trifluoromethyl  FC(F)(F)c1ccccc1Br   FC(F)(F)c1c[c]ccc1Br + [H]   477
cyano            N#Cc1ccccc1Br        N#Cc1c[c]ccc1Br + [H]        477